## Computed electron affinities of radicals (gas phase, 298.15 K, ±0.5 kcal/mol)

radical: anion, electron affinity (kcal/mol)
COc1cccc(C[CH]C#N)c1: COc1cccc(C[CH-]C#N)c1, 38.8
[CH2]C(=O)OCC(=O)OCCF: [CH2-]C(=O)OCC(=O)OCCF, 47.0
CC(=O)O[CH]C(=O)OCCF: CC(=O)O[CH-]C(=O)OCCF, 46.2
C=Cc1nc2ccc([N]C(C)=O)cc2[nH]1: C=Cc1nc2ccc([N-]C(C)=O)cc2[nH]1, 62.3
[CH2]C(=O)Nc1ccc2nc(C=C)[nH]c2c1: C=Cc1nc2ccc(NC([CH2-])=O)cc2[nH]1, 45.3
C=CC1=Nc2ccc(NC(C)=O)cc2[N]1: C=Cc1nc2ccc(NC(C)=O)cc2[n-]1, 74.3
CC(C)(C)CC([O])CC(=O)N=[N+]=[N-]: CC(C)(C)CC([O-])CC(=O)N=[N+]=[N-], 61.0
CC(C)(C)CC(O)[CH]C(=O)N=[N+]=[N-]: CC(C)(C)CC(O)[CH-]C(=O)N=[N+]=[N-], 61.0
[CH2]C(=O)Oc1cscc1C1CC1: [CH2-]C(=O)Oc1cscc1C1CC1, 51.2
NCC1=Nc2ccc(F)cc2[N]1: NCc1nc2ccc(F)cc2[n-]1, 75.8
[CH2]C(=O)c1cccc(S)c1F: [CH2-]C(=O)c1cccc(S)c1F, 51.9
CC(=O)c1cccc([S])c1F: CC(=O)c1cccc([S-])c1F, 64.1
[CH2]S(=O)(=O)N1CCC(CC)CC1=O: [CH2-]S(=O)(=O)N1CCC(CC)CC1=O, 56.9
CCC1[CH]C(=O)N(S(C)(=O)=O)CC1: CCC1[CH-]C(=O)N(S(C)(=O)=O)CC1, 50.9
O=[N+]([O-])Nc1cccc(C[S])c1: O=[N+]([O-])Nc1cccc(C[S-])c1, 60.4